A distorted molecule: computed positions (Å), displacements from the relaxed shape (Å), forces (eV/Å, ±0.009) and work on the way back, half of force times distance (eV); atoms in the order of the SMILES, hydrogens last

N#CCc1cc(S)n[nH]1

atom x y z dx dy dz Fx Fy Fz work
N1 1.208 0.331 3.360 0.001 0.065 -0.031 -0.052 -0.166 0.002 0.005
C2 0.741 -0.364 2.560 0.023 0.028 -0.016 -0.135 -0.126 -0.596 -0.001
C3 0.140 -1.086 1.406 0.038 0.068 -0.085 -2.464 -1.213 4.425 0.276
C4 0.001 -0.255 0.266 0.030 0.068 0.016 -1.040 -1.133 -2.393 0.073
C5 -0.501 -0.665 -1.009 0.015 -0.019 -0.012 0.565 0.891 1.974 0.016
C6 -0.406 0.496 -1.733 -0.020 -0.052 0.006 1.290 2.493 -0.399 0.079
S7 -0.769 0.825 -3.415 0.075 0.053 -0.002 -1.442 -3.936 -0.289 0.158
N8 0.161 1.518 -1.057 0.024 -0.013 -0.041 -0.508 -0.211 1.313 0.032
N9 0.329 1.022 0.257 -0.016 0.051 0.062 -1.145 -0.532 -4.928 0.157
H10 0.646 -2.001 1.271 -0.064 0.036 -0.026 0.922 -0.855 -0.508 0.038
H11 -0.914 -1.475 1.798 -0.037 0.023 -0.025 1.857 0.945 -0.761 0.014
H12 -0.927 -1.578 -1.354 -0.025 0.015 -0.028 0.001 -0.528 0.279 0.008
H13 -0.380 1.996 -3.432 0.037 -0.042 0.031 1.183 3.381 0.237 0.045
H14 0.756 1.604 0.896 0.002 0.084 -0.035 0.967 0.992 1.642 -0.014

Sum of the work: 0.887 eV. Energy above the relaxed shape: 0.895 eV